Calculated reaction energies (gas phase, 298.15 K, from a machine-learned potential, ±3 kJ/mol)

reaction,ΔH (kJ/mol),Gibbs energy of reaction (kJ/mol),log10 K
C1COCCOC1 + ClCl (chlorine) = ClC1CCOCCO1 + Cl (hydrogen chloride),-135.3,-133.9,23.5
C1COCCOC1 + ClCl (chlorine) = ClC1COCCCO1 + Cl (hydrogen chloride),-144.6,-142.5,25.0
C1COc2onnc2C1 + ClCl (chlorine) = ClC1COc2onnc2C1 + Cl (hydrogen chloride),-118.5,-116.5,20.4
C1COc2onnc2C1 + ClCl (chlorine) = ClC1CCc2nnoc2O1 + Cl (hydrogen chloride),-127.1,-124.2,21.8
C1CSC2CCC2C1 + OO (hydrogen peroxide) = O=S1CCCC2CCC21 + O (water),-213.6,-208.2,36.5
C1CSC2CCC2C1 + [H][H] (hydrogen) = CC1CCCSC1C,-153.0,-122.4,21.4
C1CSC2CCC2C1 + ClCl (chlorine) = ClC1CC2SCCCC12 + Cl (hydrogen chloride),-134.8,-133.3,23.3
C1CSC2CCC2C1 + [H][H] (hydrogen) = CCC1CCCCS1,-147.4,-117.8,20.6
C1CSC2CCCC2C1 + ClCl (chlorine) = ClC1CCC2SCCCC12 + Cl (hydrogen chloride),-131.4,-129.1,22.6
C1CSC2CCCC2C1 + OO (hydrogen peroxide) = O=S1CCCC2CCCC21 + O (water),-222.4,-216.5,37.9
C1CSC2CCCC2C1 + ClCl (chlorine) = ClC1CCC2CCCC2S1 + Cl (hydrogen chloride),-125.5,-122.8,21.5